**Effects of one substituent, calculated (gas phase, 298.15 K, ±0.5 kcal/mol)**

Bond dissociation enthalpy:

substituent,molecule,product,bond dissociation enthalpy (kcal/mol)
tert-butyl,CC(C)(C)c1ccc(Cl)cc1,CC(C)(C)c1[c]cc(Cl)cc1 + [H],111.5
hydroxymethyl,OCc1ccc(Cl)cc1,OCc1[c]cc(Cl)cc1 + [H],112.2
vinyl,C=Cc1ccc(Cl)cc1,C=Cc1[c]cc(Cl)cc1 + [H],112.4
methoxy,COc1ccc(Cl)cc1,COc1[c]cc(Cl)cc1 + [H],112.8
allyl,C=CCc1ccc(Cl)cc1,C=CCc1[c]cc(Cl)cc1 + [H],112.9
mercapto,Sc1ccc(Cl)cc1,Sc1[c]cc(Cl)cc1 + [H],113.0
cyanomethyl,N#CCc1ccc(Cl)cc1,N#CCc1[c]cc(Cl)cc1 + [H],113.3
formyl,O=Cc1ccc(Cl)cc1,O=Cc1[c]cc(Cl)cc1 + [H],113.6
azido,[N-]=[N+]=Nc1ccc(Cl)cc1,[N-]=[N+]=Nc1[c]cc(Cl)cc1 + [H],114.0
cyano,N#Cc1ccc(Cl)cc1,N#Cc1[c]cc(Cl)cc1 + [H],114.8
phosphonooxy,O=P(O)(O)Oc1ccc(Cl)cc1,O=P(O)(O)Oc1[c]cc(Cl)cc1 + [H],115.3
nitro,O=[N+]([O-])c1ccc(Cl)cc1,O=[N+]([O-])c1[c]cc(Cl)cc1 + [H],115.8

substituent,molecule,product,bond dissociation enthalpy (kcal/mol)
fluoro,NC(F)C(=O)NC[N+](=O)[O-],NC(F)[C]=O + [NH]C[N+](=O)[O-],97.4
chloro,NC(Cl)C(=O)NC[N+](=O)[O-],NC(Cl)[C]=O + [NH]C[N+](=O)[O-],97.6
H,NCC(=O)NC[N+](=O)[O-],NC[C]=O + [NH]C[N+](=O)[O-],97.7
vinyl,C=CC(N)C(=O)NC[N+](=O)[O-],C=CC(N)[C]=O + [NH]C[N+](=O)[O-],98.0
ethynyl,C#CC(N)C(=O)NC[N+](=O)[O-],C#CC(N)[C]=O + [NH]C[N+](=O)[O-],98.5
benzyl,NC(Cc1ccccc1)C(=O)NC[N+](=O)[O-],NC([C]=O)Cc1ccccc1 + [NH]C[N+](=O)[O-],98.7
cyclobutyl,NC(C(=O)NC[N+](=O)[O-])C1CCC1,NC([C]=O)C1CCC1 + [NH]C[N+](=O)[O-],98.8
acetoxy,CC(=O)OC(N)C(=O)NC[N+](=O)[O-],CC(=O)OC(N)[C]=O + [NH]C[N+](=O)[O-],99.5
hydroxymethyl,NC(CO)C(=O)NC[N+](=O)[O-],NC([C]=O)CO + [NH]C[N+](=O)[O-],99.6
formyl,NC(C=O)C(=O)NC[N+](=O)[O-],NC([C]=O)C=O + [NH]C[N+](=O)[O-],100.9
hydroxy,NC(O)C(=O)NC[N+](=O)[O-],NC(O)[C]=O + [NH]C[N+](=O)[O-],102.3
carbamoyl,NC(=O)C(N)C(=O)NC[N+](=O)[O-],NC(=O)C(N)[C]=O + [NH]C[N+](=O)[O-],103.7

Proton affinity:

substituent,molecule,product,proton affinity (kcal/mol)
bromo,C=CCc1nccc(Br)n1,C=CCc1nc(Br)cc[nH+]1,218.7
H,C=CCc1ncccn1,C=CCc1nccc[nH+]1,221.2
4-cyanophenyl,C=CCc1nccc(-c2ccc(C#N)cc2)n1,C=CCc1nc(-c2ccc(C#N)cc2)cc[nH+]1,222.3
4-pyridyl,C=CCc1nccc(-c2ccncc2)n1,C=CCc1nc(-c2ccncc2)cc[nH+]1,223.0
hydroxymethyl,C=CCc1nccc(CO)n1,C=CCc1nc(CO)cc[nH+]1,224.7
4-methylphenyl,C=CCc1nccc(-c2ccc(C)cc2)n1,C=CCc1nc(-c2ccc(C)cc2)cc[nH+]1,230.8